Computed dissociation curves (isolated molecules, molecules kept rigid in the shapes that they have in contact, zero with the same shapes far apart, ±0.4 kJ/mol)

C#CCC=S and CBr, H···Br

distance (Å)	energy (kJ/mol)
2.52	-6.8
2.72	-12.7
2.92	-14.1
3.12	-13.4
3.32	-11.8
3.62	-9.1
3.92	-6.8
4.42	-4.2
4.92	-2.6
5.92	-1.2
6.92	-0.6
8.92	-0.2

FC1C=CC=C1 and C=C, F···C

distance (Å)	energy (kJ/mol)
2.97	-3.2
3.17	-7.2
3.37	-8.1
3.57	-7.6
3.77	-6.7
4.07	-5.2
4.37	-3.9
4.87	-2.3
5.37	-1.4
6.37	-0.6
7.37	-0.3
9.37	-0.1

CO[SiH2]O and COC=O, H···O

distance (Å)	energy (kJ/mol)
1.45	-10.1
1.65	-32.2
1.85	-37.1
2.05	-34.7
2.25	-29.8
2.55	-22.1
2.85	-15.9
3.35	-9.2
3.85	-5.5
4.85	-2.2
5.85	-1.0
7.85	-0.3

Clc1cncs1 and CF, S···F

distance (Å)	energy (kJ/mol)
2.66	-6.3
2.86	-11.5
3.06	-12.7
3.26	-12.0
3.46	-10.6
3.76	-8.4
4.06	-6.5
4.56	-4.2
5.06	-2.7
6.06	-1.2
7.06	-0.6
9.06	-0.2

C#CCCN and CNC, H···N

distance (Å)	energy (kJ/mol)
1.81	-6.9
2.01	-16.2
2.21	-18.2
2.41	-17.1
2.61	-14.8
2.91	-11.1
3.21	-8.1
3.71	-4.7
4.21	-2.8
5.21	-1.2
6.21	-0.6
8.21	-0.2

CC(=S)Br and C#C, Br···C

distance (Å)	energy (kJ/mol)
3.39	-5.3
3.59	-9.1
3.79	-9.9
3.99	-9.4
4.19	-8.3
4.49	-6.5
4.79	-4.9
5.29	-3.0
5.79	-1.8
6.79	-0.8
7.79	-0.4
9.79	-0.1